Electron affinities of radicals, calculated (gas phase, 298.15 K, machine-learned potential, ±0.5 kcal/mol):

| radical | anion | electron affinity (kcal/mol) |
| --- | --- | --- |
| CCOC(=O)[C](O)OC(C)=O | CCOC(=O)[C-](O)OC(C)=O | 30.7 |
| [CH2]C(=O)OC(O)C(=O)OCC | [CH2-]C(=O)OC(O)C(=O)OCC | 53.6 |
| [C]#CC(C)CCC1CC1 | [C-]#CC(C)CCC1CC1 | 69.2 |
| C[Si](C)(C)C1[N]C(=O)C1[N+](=O)[O-] | C[Si](C)(C)C1[N-]C(=O)C1[N+](=O)[O-] | 78.3 |